Tautomeric equilibria, calculated (gas phase, 298.15 K, from a machine-learned potential, ±0.4 kcal/mol)

tautomer A: tautomer B | ΔH (A to B) (kcal/mol) | ΔG (A to B) (kcal/mol) | B at equilibrium (%)
O=C1CC([N+](=O)[O-])N1: [O-][N+](O)=C1C=C(O)N1 | 47.3 | 47.1 | <1
O=C1CC([N+](=O)[O-])N1: [O-][N+](O)=C1CC(O)=N1 | 32.8 | 32.9 | <1
O=C1CC([N+](=O)[O-])N1: O=[N+]([O-])C1CC(O)=N1 | 15.6 | 15.9 | <1
O=C1CC([N+](=O)[O-])N1: O=[N+]([O-])C1C=C(O)N1 | 30.4 | 30.5 | <1